# Bond strengths (computed, gas phase, 298.15 K, some bonds left out, ±0.02 eV)

## CC(C)OO

bond	radicals formed	bond dissociation enthalpy (eV)
C-H	[CH2]C(C)OO + hydrogen atom ([H])	4.453
O-H	CC(C)O[O] + hydrogen atom ([H])	3.668
C-O	isopropyl radical (C[CH]C) + [O]O	3.095
O-O	CC(C)[O] + hydroxyl radical ([OH])	1.968

## C#CC1COC(P(C)(C)=O)C1

bond	radicals formed	bond dissociation enthalpy (eV)
C-H	[C]#CC1COC(P(C)(C)=O)C1 + hydrogen atom ([H])	5.781
C-C	[C]#C + CP(C)(=O)C1C[CH]CO1	5.331
C-H	C#CC1COC(P([CH2])(C)=O)C1 + hydrogen atom ([H])	4.474
C-H	C#CC1[CH]C(P(C)(C)=O)OC1 + hydrogen atom ([H])	4.262
C-H	C#CC1[CH]OC(P(C)(C)=O)C1 + hydrogen atom ([H])	4.140
C-H	C#CC1CO[C](P(C)(C)=O)C1 + hydrogen atom ([H])	3.885
C-H	C#C[C]1COC(P(C)(C)=O)C1 + hydrogen atom ([H])	3.770
C-P	C#CC1COC([P](C)=O)C1 + methyl radical ([CH3])	3.746
C-P	C#CC1C[CH]OC1 + C[P](C)=O	3.389